## Isomers, computed (gas phase, 298.15 K)

### C13H16N4O (±3 kJ/mol)

| isomer | enthalpy above the lowest of these (kJ/mol) |
| --- | --- |
| CC(=O)Nc1ccc2c(C(C)(C)C)nnnc2c1 | 0.0 |
| NCc1c2c(cc3cncnc13)C[C@H](NO)CC2 | 29.1 |
| CC(C)c1c[nH]c(/C=N/c2ccc(NO)cc2)n1 | 66.7 |

### C14H16N2O4S (±1.3 kJ/mol)

| isomer | enthalpy above the lowest of these (kJ/mol) |
| --- | --- |
| CS(=O)(=O)[C@H]1c2[nH]c(O)cc2O[C@@H]1NCc1ccccc1 | 0.0 |
| CS(=O)(=O)[C@H]1c2[nH]c(O)cc2O[C@H]1NCc1ccccc1 | 3.7 |

### C10H14N2O (±1 kJ/mol)

| isomer | enthalpy above the lowest of these (kJ/mol) |
| --- | --- |
| C/N=C(\COC)Cc1ccncc1 | 0.0 |
| C/N=C(/COC)Cc1ccncc1 | 0.3 |

### C10H8F4 (±1 kJ/mol)

| isomer | enthalpy above the lowest of these (kJ/mol) |
| --- | --- |
| FCc1cccc(/C=C/C(F)(F)F)c1 | 0.0 |
| FCc1cccc(/C=C\C(F)(F)F)c1 | 17.0 |

### C10H18Cl2S (±1 kJ/mol)

| isomer | enthalpy above the lowest of these (kJ/mol) |
| --- | --- |
| CS[C@H]1CCC[C@@H](C(C)C)C1(Cl)Cl | 0.0 |
| CS[C@H]1CCC[C@H](C(C)C)C1(Cl)Cl | 20.9 |

### C20H31NO3 (±4 kJ/mol)

| isomer | enthalpy above the lowest of these (kJ/mol) |
| --- | --- |
| C[C@H](CC(=O)O)[C@H]1C[C@H](C(=O)[C@@]23CCCC[C@@H]2CC3)C[C@H]2NC[C@@H]12 | 0.0 |
| CCO[C@H](O[C@@H]1CNC[C@H](Cc2ccccc2)C1)[C@@H]1CCCCO1 | 4.1 |

### C13H16FN7O3 (±1.4 kJ/mol)

| isomer | enthalpy above the lowest of these (kJ/mol) |
| --- | --- |
| CN[C@H](C(=O)OC)[C@](F)(c1ccnc(NC(C)=O)c1)c1nnn[nH]1 | 0.0 |
| CN[C@H](C(=O)OC)[C@@](F)(c1ccnc(NC(C)=O)c1)c1nnn[nH]1 | 0.1 |

### C12H11ClO (±1 kJ/mol)

| isomer | enthalpy above the lowest of these (kJ/mol) |
| --- | --- |
| CC#C/C=C/OCc1ccc(Cl)cc1 | 0.0 |
| CC#C/C=C\OCc1ccc(Cl)cc1 | 1.9 |